# Bond dissociation enthalpy by substituent (calculated, gas phase, 298.15 K, machine-learned potential, ±0.02 eV)

substituent: molecule, product, bond dissociation enthalpy (eV)
H: O=C(NCCO)c1ccccc1, O=C(NCCO)c1c[c]ccc1 + [H], 4.900
methoxy: COC(CO)NC(=O)c1ccccc1, COC(CO)NC(=O)c1c[c]ccc1 + [H], 4.892
chloro: O=C(NC(Cl)CO)c1ccccc1, O=C(NC(Cl)CO)c1c[c]ccc1 + [H], 4.898
trifluoromethyl: O=C(NC(CO)C(F)(F)F)c1ccccc1, O=C(NC(CO)C(F)(F)F)c1c[c]ccc1 + [H], 4.896
ethynyl: C#CC(CO)NC(=O)c1ccccc1, C#CC(CO)NC(=O)c1c[c]ccc1 + [H], 4.902
methylthio: CSC(CO)NC(=O)c1ccccc1, CSC(CO)NC(=O)c1c[c]ccc1 + [H], 4.897
tert-butyl: CC(C)(C)C(CO)NC(=O)c1ccccc1, CC(C)(C)C(CO)NC(=O)c1c[c]ccc1 + [H], 4.898
carboxy: O=C(NC(CO)C(=O)O)c1ccccc1, O=C(NC(CO)C(=O)O)c1c[c]ccc1 + [H], 4.907
nitro: O=C(NC(CO)[N+](=O)[O-])c1ccccc1, O=C(NC(CO)[N+](=O)[O-])c1c[c]ccc1 + [H], 4.904
dimethylamino: CN(C)C(CO)NC(=O)c1ccccc1, CN(C)C(CO)NC(=O)c1c[c]ccc1 + [H], 4.896
acetoxy: CC(=O)OC(CO)NC(=O)c1ccccc1, CC(=O)OC(CO)NC(=O)c1c[c]ccc1 + [H], 4.900
formyl: O=CC(CO)NC(=O)c1ccccc1, O=CC(CO)NC(=O)c1c[c]ccc1 + [H], 4.899

phenyl: NC(=O)CNS(=O)(=O)Cc1ccccc1, [NH]CC(N)=O + O=[S](=O)Cc1ccccc1, 3.222
methylsulfonyl: CS(=O)(=O)CS(=O)(=O)NCC(N)=O, CS(=O)(=O)C[S](=O)=O + [NH]CC(N)=O, 3.372
acetoxy: CC(=O)OCS(=O)(=O)NCC(N)=O, CC(=O)OC[S](=O)=O + [NH]CC(N)=O, 3.177
methoxy: COCS(=O)(=O)NCC(N)=O, COC[S](=O)=O + [NH]CC(N)=O, 3.140
cyclopropyl: NC(=O)CNS(=O)(=O)CC1CC1, [NH]CC(N)=O + O=[S](=O)CC1CC1, 3.162
nitro: NC(=O)CNS(=O)(=O)C[N+](=O)[O-], [NH]CC(N)=O + O=[N+]([O-])C[S](=O)=O, 3.363
cyano: N#CCS(=O)(=O)NCC(N)=O, N#CC[S](=O)=O + [NH]CC(N)=O, 3.378
H: CS(=O)(=O)NCC(N)=O, C[S](=O)=O + [NH]CC(N)=O, 3.177
methoxycarbonyl: COC(=O)CS(=O)(=O)NCC(N)=O, COC(=O)C[S](=O)=O + [NH]CC(N)=O, 3.290
methylthio: CSCS(=O)(=O)NCC(N)=O, CSC[S](=O)=O + [NH]CC(N)=O, 3.196
chloro: NC(=O)CNS(=O)(=O)CCl, [NH]CC(N)=O + O=[S](=O)CCl, 3.265
carbamoyl: NC(=O)CNS(=O)(=O)CC(N)=O, [NH]CC(N)=O + NC(=O)C[S](=O)=O, 3.303

mercapto: O=C(S)CC1CO1, O=[C]S + [CH2]C1CO1, 3.392
propargyl: C#CCC(=O)CC1CO1, C#CC[C]=O + [CH2]C1CO1, 3.569
vinyl: C=CC(=O)CC1CO1, C=C[C]=O + [CH2]C1CO1, 3.502
carboxy: O=C(O)C(=O)CC1CO1, O=[C]C(=O)O + [CH2]C1CO1, 3.665
allyl: C=CCC(=O)CC1CO1, C=CC[C]=O + [CH2]C1CO1, 3.510
H: O=CCC1CO1, [CH]=O + [CH2]C1CO1, 3.487